# Tautomeric equilibria, computed (gas phase, 298.15 K, machine-learned potential, ±0.5 kcal/mol)

tautomer A: tautomer B | ΔH (A to B) (kcal/mol) | ΔG (A to B) (kcal/mol)
C#Cc1nc2ccc(F)cc2[nH]1: C#Cc1nc2cc(F)ccc2[nH]1 | 0.2 | 0.2
CC(C)(C)c1csc(Cc2ccccc2)n1: CC(C)(C)C1=CSC(=Cc2ccccc2)N1 | 17.8 | 17.6
C=C(C)NC(=O)NOc1ccccc1: CC(C)=NC(O)=NOc1ccccc1 | 5.9 | 5.2
C=C(C)NC(=O)NOc1ccccc1: C=C(C)N=C(O)NOc1ccccc1 | 17.0 | 17.1
C=C(C)NC(=O)NOc1ccccc1: CC(C)=NC(=O)NOc1ccccc1 | 1.3 | 0.7
C=C(C)NC(=O)NOc1ccccc1: C=C(C)NC(O)=NOc1ccccc1 | 8.4 | 8.0
CC(=O)Nc1ncns1: C=C(O)N=c1nc[nH]s1 | 40.9 | 41.0
CC(=O)Nc1ncns1: C=C(O)Nc1ncns1 | 24.0 | 24.4
CC(=O)Nc1ncns1: C=C(O)N=c1[nH]cns1 | 31.8 | 32.2
CC(=O)Nc1ncns1: CC(=O)N=c1[nH]cns1 | 9.4 | 9.7
CS(=O)(=O)CCCC(=O)N=[N+]=[N-]: CS(=O)(=O)CCC=C(O)N=[N+]=[N-] | 17.6 | 17.8
N#CCNC(=O)C(CF)C(F)(F)F: N#CCN=C(O)C(CF)C(F)(F)F | 11.9 | 12.4
N#CCNC(=O)C(CF)C(F)(F)F: N#CCNC(O)=C(CF)C(F)(F)F | 18.8 | 19.2
CN(C)CCCC(=O)O: CN(C)CCC=C(O)O | 20.2 | 20.0
COC(=O)CCCCCC(=O)O: COC(O)=CCCCCC(=O)O | 25.7 | 25.6
COC(=O)CCCCCC(=O)O: COC(O)=CCCCC=C(O)O | 51.8 | 51.8
COC(=O)CCCCCC(=O)O: COC(=O)CCCCC=C(O)O | 24.2 | 25.6
N#CC(N)C(=O)NC[N+](=O)[O-]: N#CC(N)C(=O)NC=[N+]([O-])O | 10.4 | 10.2
N#CC(N)C(=O)NC[N+](=O)[O-]: N#CC(N)C(O)=NC[N+](=O)[O-] | 14.7 | 14.9
N#CC(N)C(=O)NC[N+](=O)[O-]: N#CC(N)C(O)=NC=[N+]([O-])O | 19.3 | 19.8
N#CC(N)C(=O)NC[N+](=O)[O-]: N#CC(N)=C(O)NC=[N+]([O-])O | 21.6 | 21.2
CN(C)C1CCC(C(N)=O)C1: CN(C)C1CCC(=C(N)O)C1 | 21.7 | 21.8
CN(C)C1CCC(C(N)=O)C1: CN(C)C1CCC(C(=N)O)C1 | 11.7 | 12.3
CN(C)C1=CC1CC(=O)O: CN(C)C1=CC1C=C(O)O | 23.0 | 23.5